Conformers, computed (isolated molecules, atoms numbered as in the SMILES, hydrogens last, ±0.1 kcal/mol):

**CN(C[Si](C)(C)c1cccnc1)S(=O)(=O)C1CCCC1**

conformer,shape,relative energy (kcal/mol)
1,C1-N2-C3-Si4 98°; N2-C3-Si4-C5 -164°; C3-Si4-C7-C8 77°; C1-N2-S13-O14 -51°; N2-S13-C16-C17 -180°,0.00
2,C1-N2-C3-Si4 93°; N2-C3-Si4-C5 -177°; C3-Si4-C7-C8 -86°; C1-N2-S13-O14 179°; N2-S13-C16-C17 -179°,0.70
3,C1-N2-C3-Si4 85°; N2-C3-Si4-C5 -107°; C3-Si4-C7-C8 -58°; C1-N2-S13-O14 -23°; N2-S13-C16-C17 -67°,0.71
4,C1-N2-C3-Si4 -84°; N2-C3-Si4-C5 -48°; C3-Si4-C7-C8 68°; C1-N2-S13-O14 35°; N2-S13-C16-C17 -179°,0.72
5,C1-N2-C3-Si4 -92°; N2-C3-Si4-C5 -61°; C3-Si4-C7-C8 -113°; C1-N2-S13-O14 37°; N2-S13-C16-C17 -176°,0.90

**CN(C[Si](C)(C)c1cnn(CCO)n1)[C@@H]1CCOC1**

conformer,shape,relative energy (kcal/mol)
1,C1-N2-C3-Si4 95°; N2-C3-Si4-C5 -58°; C3-Si4-C7-C8 94°; N9-N10-C11-C12 -116°; N10-C11-C12-O13 -70°; hydrogen bond O13-H···N14 2.08 Å,0.00
2,C1-N2-C3-Si4 90°; N2-C3-Si4-C5 62°; C3-Si4-C7-C8 123°; N9-N10-C11-C12 43°; N10-C11-C12-O13 -71°; hydrogen bond O13-H···N9 2.10 Å,2.28
3,C1-N2-C3-Si4 66°; N2-C3-Si4-C5 36°; C3-Si4-C7-C8 -28°; N9-N10-C11-C12 -42°; N10-C11-C12-O13 71°; hydrogen bond O13-H···N9 2.09 Å,2.40
4,C1-N2-C3-Si4 66°; N2-C3-Si4-C5 39°; C3-Si4-C7-C8 -117°; N9-N10-C11-C12 135°; N10-C11-C12-O13 71°; hydrogen bond O13-H···N14 2.08 Å,2.71
5,C1-N2-C3-Si4 -61°; N2-C3-Si4-C5 65°; C3-Si4-C7-C8 116°; N9-N10-C11-C12 40°; N10-C11-C12-O13 -71°; hydrogen bond O13-H···N9 2.09 Å,3.11

**CN(C[Si@@](C)(CCl)CC(=O)N[C@@H]1SCC[C@H]1C#N)c1nnno1**

conformer,shape,relative energy (kcal/mol)
1,C1-N2-C3-Si4 79°; N2-C3-Si4-C5 173°; C3-Si4-C6-Cl7 -55°; C3-Si4-C8-C9 -69°; Si4-C8-C9-O10 -6°,0.00
2,C1-N2-C3-Si4 -97°; N2-C3-Si4-C5 18°; C3-Si4-C6-Cl7 -59°; C3-Si4-C8-C9 126°; Si4-C8-C9-O10 86°; hydrogen bond N11-H···N20 2.15 Å,0.26
3,C1-N2-C3-Si4 84°; N2-C3-Si4-C5 163°; C3-Si4-C6-Cl7 -178°; C3-Si4-C8-C9 -64°; Si4-C8-C9-O10 -14°,3.40
4,C1-N2-C3-Si4 -116°; N2-C3-Si4-C5 178°; C3-Si4-C6-Cl7 -178°; C3-Si4-C8-C9 62°; Si4-C8-C9-O10 -79°,3.43
5,C1-N2-C3-Si4 92°; N2-C3-Si4-C5 -167°; C3-Si4-C6-Cl7 -66°; C3-Si4-C8-C9 48°; Si4-C8-C9-O10 29°,4.81